Conformers (calculated, gas phase, atoms numbered as in the SMILES, hydrogens last, from a machine-learned potential, ±0.4 kJ/mol):

C=CO[C@H](/C=C\CCO)[Si](C)(C)C:

conformer	shape	relative energy (kJ/mol)
1	C1-C2-O3-C4 2°; C2-O3-C4-C5 -74°; O3-C4-C5-C6 -35°; C5-C6-C7-C8 119°; C6-C7-C8-O9 -71°	0.00
2	C1-C2-O3-C4 0°; C2-O3-C4-C5 -74°; O3-C4-C5-C6 151°; C5-C6-C7-C8 -122°; C6-C7-C8-O9 180°	4.87
3	C1-C2-O3-C4 -2°; C2-O3-C4-C5 -145°; O3-C4-C5-C6 148°; C5-C6-C7-C8 -103°; C6-C7-C8-O9 65°	6.02
4	C1-C2-O3-C4 4°; C2-O3-C4-C5 -75°; O3-C4-C5-C6 -32°; C5-C6-C7-C8 110°; C6-C7-C8-O9 176°	7.97
5	C1-C2-O3-C4 3°; C2-O3-C4-C5 -73°; O3-C4-C5-C6 -27°; C5-C6-C7-C8 -144°; C6-C7-C8-O9 -60°	8.16

C=CO[C@H](/C=C/CCO)c1ccc(Cl)cc1:

conformer	shape	relative energy (kJ/mol)
1	C1-C2-O3-C4 0°; C2-O3-C4-C5 -75°; O3-C4-C5-C6 137°; C5-C6-C7-C8 -101°; C6-C7-C8-O9 64°	0.00
2	C1-C2-O3-C4 -4°; C2-O3-C4-C5 -162°; O3-C4-C5-C6 -126°; C5-C6-C7-C8 -14°; C6-C7-C8-O9 -66°	2.05
3	C1-C2-O3-C4 -4°; C2-O3-C4-C5 -162°; O3-C4-C5-C6 -129°; C5-C6-C7-C8 -116°; C6-C7-C8-O9 -175°	2.98
4	C1-C2-O3-C4 -3°; C2-O3-C4-C5 -165°; O3-C4-C5-C6 -2°; C5-C6-C7-C8 -118°; C6-C7-C8-O9 -177°	4.72
5	C1-C2-O3-C4 -3°; C2-O3-C4-C5 -165°; O3-C4-C5-C6 -2°; C5-C6-C7-C8 -117°; C6-C7-C8-O9 -175°	5.12

C=CO[C@H](/C=C\CCl)C(=O)O:

conformer	shape	relative energy (kJ/mol)
1	C1-C2-O3-C4 4°; C2-O3-C4-C5 -76°; O3-C4-C5-C6 155°; C5-C6-C7-Cl8 -103°; O3-C4-C9-O10 -177°	0.00
2	C1-C2-O3-C4 -1°; C2-O3-C4-C5 -171°; O3-C4-C5-C6 157°; C5-C6-C7-Cl8 -120°; O3-C4-C9-O10 -149°	0.76
3	C1-C2-O3-C4 0°; C2-O3-C4-C5 -172°; O3-C4-C5-C6 153°; C5-C6-C7-Cl8 116°; O3-C4-C9-O10 30°	4.44
4	C1-C2-O3-C4 0°; C2-O3-C4-C5 -168°; O3-C4-C5-C6 -48°; C5-C6-C7-Cl8 -129°; O3-C4-C9-O10 25°	5.06
5	C1-C2-O3-C4 172°; C2-O3-C4-C5 -72°; O3-C4-C5-C6 147°; C5-C6-C7-Cl8 -86°; O3-C4-C9-O10 -177°	7.88

C=CO[C@H](/C=C/CCl)C(F)F:

conformer	shape	relative energy (kJ/mol)
1	C1-C2-O3-C4 9°; C2-O3-C4-C5 -84°; O3-C4-C5-C6 -3°; C5-C6-C7-Cl8 -116°; O3-C4-C9-F10 176°	0.00
2	C1-C2-O3-C4 8°; C2-O3-C4-C5 -84°; O3-C4-C5-C6 -5°; C5-C6-C7-Cl8 1°; O3-C4-C9-F10 -66°	1.21
3	C1-C2-O3-C4 0°; C2-O3-C4-C5 -79°; O3-C4-C5-C6 132°; C5-C6-C7-Cl8 -123°; O3-C4-C9-F10 -172°	3.51
4	C1-C2-O3-C4 2°; C2-O3-C4-C5 -80°; O3-C4-C5-C6 135°; C5-C6-C7-Cl8 -2°; O3-C4-C9-F10 178°	5.00
5	C1-C2-O3-C4 -2°; C2-O3-C4-C5 -156°; O3-C4-C5-C6 7°; C5-C6-C7-Cl8 -118°; O3-C4-C9-F10 -170°	5.04

C=CO[C@H](/C=C\CCl)C(F)F:

conformer	shape	relative energy (kJ/mol)
1	C1-C2-O3-C4 1°; C2-O3-C4-C5 -76°; O3-C4-C5-C6 149°; C5-C6-C7-Cl8 -110°; O3-C4-C9-F10 71°	0.00
2	C1-C2-O3-C4 2°; C2-O3-C4-C5 -74°; O3-C4-C5-C6 -35°; C5-C6-C7-Cl8 114°; O3-C4-C9-F10 68°	5.24
3	C1-C2-O3-C4 -1°; C2-O3-C4-C5 -158°; O3-C4-C5-C6 149°; C5-C6-C7-Cl8 -122°; O3-C4-C9-F10 73°	6.10
4	C1-C2-O3-C4 5°; C2-O3-C4-C5 -76°; O3-C4-C5-C6 -41°; C5-C6-C7-Cl8 -111°; O3-C4-C9-F10 -61°	6.88
5	C1-C2-O3-C4 3°; C2-O3-C4-C5 -79°; O3-C4-C5-C6 140°; C5-C6-C7-Cl8 -116°; O3-C4-C9-F10 -60°	8.84

C=CO[C@H](/C=C/CCl)C1CCC1:

conformer	shape	relative energy (kJ/mol)
1	C1-C2-O3-C4 6°; C2-O3-C4-C5 -81°; O3-C4-C5-C6 -11°; C5-C6-C7-Cl8 116°; O3-C4-C9-C10 53°	0.00
2	C1-C2-O3-C4 8°; C2-O3-C4-C5 -81°; O3-C4-C5-C6 -7°; C5-C6-C7-Cl8 -116°; O3-C4-C9-C10 -54°	0.22
3	C1-C2-O3-C4 8°; C2-O3-C4-C5 -81°; O3-C4-C5-C6 -7°; C5-C6-C7-Cl8 -118°; O3-C4-C9-C10 -67°	0.72
4	C1-C2-O3-C4 0°; C2-O3-C4-C5 -74°; O3-C4-C5-C6 143°; C5-C6-C7-Cl8 -115°; O3-C4-C9-C10 74°	3.10
5	C1-C2-O3-C4 6°; C2-O3-C4-C5 -81°; O3-C4-C5-C6 -10°; C5-C6-C7-Cl8 116°; O3-C4-C9-C10 -52°	3.22